# Bond dissociation enthalpies, computed (isolated molecules, 298.15 K, from a machine-learned potential, ±0.6 kcal/mol)

## CC(=O)C=CC=N[SiH3]

| bond | radicals formed | bond dissociation enthalpy (kcal/mol) |
| --- | --- | --- |
| C-C | [CH3] (methyl radical) + O=[C]C=CC=N[SiH3] | 76.7 |
| C-C | C[C]=O (acetyl radical) + [CH]=CC=N[SiH3] | 95.7 |
| C-C | [CH]=CC(C)=O + [CH]=N[SiH3] | 98.3 |
| N-Si | CC(=O)C=CC=[N] + [SiH3] | 85.8 |
| C-H | [CH2]C(=O)C=CC=N[SiH3] + [H] (hydrogen atom) | 95.6 |
| C-H | CC(=O)[C]=CC=N[SiH3] + [H] (hydrogen atom) | 109.3 |
| C-H | CC(=O)C=[C]C=N[SiH3] + [H] (hydrogen atom) | 105.0 |
| C-H | CC(=O)C=C[C]=N[SiH3] + [H] (hydrogen atom) | 81.7 |
| Si-H | CC(=O)C=CC=N[SiH2] + [H] (hydrogen atom) | 90.2 |

## CC(C)(C)CNS(=O)(=O)c1cccc(C#N)c1

| bond | radicals formed | bond dissociation enthalpy (kcal/mol) |
| --- | --- | --- |
| C-C | [CH3] (methyl radical) + C[C](C)CNS(=O)(=O)c1cccc(C#N)c1 | 88.1 |
| C-C | C[C](C)C (tert-butyl radical) + [CH2]NS(=O)(=O)c1cccc(C#N)c1 | 83.8 |
| C-N | [CH2]C(C)(C)C + N#Cc1cccc(S([NH])(=O)=O)c1 | 91.9 |
| N-S | CC(C)(C)C[NH] + N#Cc1cccc([S](=O)=O)c1 | 75.5 |
| C-S | CC(C)(C)CN[S](=O)=O + N#Cc1c[c]ccc1 | 84.1 |
| C-C | CC(C)(C)CNS(=O)(=O)c1c[c]ccc1 + [C]#N | 132.4 |
| C-H | [CH2]C(C)(C)CNS(=O)(=O)c1cccc(C#N)c1 + [H] (hydrogen atom) | 101.8 |
| C-H | CC(C)(C)[CH]NS(=O)(=O)c1cccc(C#N)c1 + [H] (hydrogen atom) | 95.0 |
| N-H | CC(C)(C)C[N]S(=O)(=O)c1cccc(C#N)c1 + [H] (hydrogen atom) | 100.5 |
| C-H | CC(C)(C)CNS(=O)(=O)c1[c]ccc(C#N)c1 + [H] (hydrogen atom) | 114.7 |
| C-H | CC(C)(C)CNS(=O)(=O)c1c[c]cc(C#N)c1 + [H] (hydrogen atom) | 113.8 |
| C-H | CC(C)(C)CNS(=O)(=O)c1cc[c]c(C#N)c1 + [H] (hydrogen atom) | 114.9 |
| C-H | CC(C)(C)CNS(=O)(=O)c1[c]c(C#N)ccc1 + [H] (hydrogen atom) | 115.8 |